**Computed heats of reaction (gas phase, 298.15 K, ±3 kJ/mol)**

{"reaction": "N#Cc1ccc2nc([N+](=O)[O-])[nH]c2c1 + 3 [H][H] ⇌ N#Cc1ccc2nc(N)[nH]c2c1 + 2 O", "type": "reduction of the nitro group with hydrogen", "delta_h_kj_per_mol": -508, "gibbs_energy_of_reaction_kj_per_mol": -495}